Calculated bond dissociation enthalpies of C=Cc1ncc(C)cn1 (gas phase, 298.15 K, machine-learned potential, ±2 kJ/mol)

bond: radicals formed | bond dissociation enthalpy (kJ/mol)
C-H: [CH2]c1cnc(C=C)nc1 + [H] (hydrogen atom) | 373
C-H: C=Cc1n[c]c(C)cn1 + [H] (hydrogen atom) | 441
C-C: C=Cc1nc[c]cn1 + [CH3] (methyl radical) | 442
C-H: C=[C]c1ncc(C)cn1 + [H] (hydrogen atom) | 470
C-H: [CH]=Cc1ncc(C)cn1 + [H] (hydrogen atom) | 470
C-C: [CH]=C (vinyl radical) + Cc1cn[c]nc1 | 481